Reaction thermochemistry, computed (isolated molecules, 298.15 K, ±2 to 5 kJ/mol)

reaction: type | heat of reaction (kJ/mol) | ΔG (kJ/mol)
NC(=O)CCCCCCl + Cl (hydrogen chloride) = CCCCCC(N)=O + ClCl (chlorine): reverse of the chlorination of a saturated carbon | 122 | 119
CCCCCC(=O)O + N (ammonia) = CCCCCC(N)=O + O (water): reverse of the hydrolysis of the C(=O)-N bond | -2 | -3
C=Cc1cnc(C(F)(F)F)nc1 = C#Cc1cnc(C(F)(F)F)nc1 + [H][H] (hydrogen): reverse of the hydrogenation of the C#C bond to C=C | 175 | 138
C#Cc1cnc(C(F)(F)F)nc1Cl + Cl (hydrogen chloride) = C#Cc1cnc(C(F)(F)F)nc1 + ClCl (chlorine): reverse of the chlorination of the aromatic ring | 121 | 118
C=CCOC(C=C)C(C)(C)CCl + Cl (hydrogen chloride) = C=CCOC(C=C)C(C)(C)C + ClCl (chlorine): reverse of the chlorination of a saturated carbon | 122 | 120
C=CCOC(CCO)C(C)(C)C = C=CCOC(C=C)C(C)(C)C + O (water): reverse of the addition of water to the C=C bond | 33 | -15
CC12CCSC1CCCCOC2 + O=CNC1CCSc2[nH]ncc21 = O=C(NC1CCSc2[nH]ncc21)C12CCSC1CCCCOC2 + C (methane): reverse of the exchange of groups with methane | -45 | -30
O=C(NC1CC(Cl)Sc2[nH]ncc21)C12CCSC1CCCCOC2 + Cl (hydrogen chloride) = O=C(NC1CCSc2[nH]ncc21)C12CCSC1CCCCOC2 + ClCl (chlorine): reverse of the chlorination of a saturated carbon | 106 | 103
C=COC(=O)CC + Cc1ccccc1 (toluene) = C=COC(=O)CCc1ccccc1 + C (methane): reverse of the exchange of groups with methane | -11 | 4
C=COC(=O)C(Cl)Cc1ccccc1 + Cl (hydrogen chloride) = C=COC(=O)CCc1ccccc1 + ClCl (chlorine): reverse of the chlorination of a saturated carbon | 111 | 108
CCC1CC1 (ethylcyclopropane) + Cc1cccc(F)c1 = Fc1cccc(CCC2CC2)c1 + C (methane): reverse of the exchange of groups with methane | -14 | -1
CC(C)CCc1cccc(F)c1 = Fc1cccc(CCC2CC2)c1 + [H][H] (hydrogen): reverse of the opening of the three-membered ring with hydrogen | 156 | 122